Calculated positions (Å), relaxed molecules. Atoms in no particular order

{"atoms": ["C", "H", "C", "H", "C", "C", "H", "H", "C", "H", "H", "C", "H", "H", "C", "H", "H", "O", "H", "C", "C", "H", "O", "C", "H", "C", "C", "H", "O"],
 "positions": [[-2.18, -0.11, -0.55], [1.11, -1.49, -0.18], [0.66, 1.18, 2.56], [4.02, 1.42, 2.12], [-0.26, -1.23, -3.61], [3.15, 1.51, 2.77], [-0.46, 0.53, -1.64], [3.08, -0.39, 0.81], [0.98, -0.75, 0.6], [-2.96, 1.4, -2.01], [-2.25, -1.33, 1.17], [-1.48, 0.2, -1.87], [-1.22, -1.97, -0.13], [0.52, 1.94, 3.32], [1.95, 0.85, 2.14], [2.96, 2.57, 2.95], [0.53, -0.49, -3.63], [-0.37, -1.97, -2.39], [-1.45, 0.83, 2.34], [2.09, -0.12, 1.15], [-1.4, -1.04, -2.73], [-0.37, -1.83, -4.51], [-2.18, 1.2, -2.56], [-0.45, 0.56, 2.01], [3.39, 1.05, 3.72], [-0.3, -0.42, 1.02], [-1.52, -1.07, 0.41], [-2.35, -1.48, -3.0], [-3.23, 0.45, -0.3]]}

SMILES: Cc1ccc(CC(=O)[C@H](O)[C@H]2CO2)cc1

{"atoms": ["H", "N", "H", "C", "C", "C", "H", "C", "H", "C", "C", "C", "H", "H", "H", "H", "H", "C", "H", "P", "C", "C", "H", "H", "C", "H", "H", "H", "H", "H", "C", "H"],
 "positions": [[1.58, 0.73, -1.27], [0.93, -2.05, 0.27], [-1.12, -2.45, 0.78], [1.85, 0.01, -0.5], [-4.62, 1.38, -0.97], [3.36, -0.35, 1.85], [-1.27, -1.75, -1.8], [3.87, 1.82, 0.15], [-0.23, -3.75, -0.03], [-2.35, 1.4, 0.14], [-0.14, -2.93, 0.68], [-2.83, -0.32, -1.46], [-4.67, 2.42, -0.63], [-2.65, 2.28, 0.68], [4.47, 2.33, 0.91], [3.88, 0.08, 2.71], [-4.91, 1.35, -2.02], [-1.08, 0.86, 0.34], [2.66, -1.1, 2.2], [2.45, 0.98, 0.97], [0.68, -0.87, -0.15], [-1.57, -0.86, -1.25], [2.67, -0.62, -0.86], [0.13, -3.37, 1.64], [-3.24, 0.82, -0.76], [4.09, -0.84, 1.19], [-3.5, -0.78, -2.18], [-5.36, 0.81, -0.4], [-0.4, 1.34, 1.04], [4.5, 1.12, -0.39], [-0.68, -0.28, -0.34], [3.5, 2.58, -0.54]]}

SMILES: C/N=C(/CP(C)C)c1ccc(C)cc1